Distorted molecules: calculated positions (Å) and forces (eV/Å, ±0.009); atoms in the order of the SMILES, hydrogens last

OCC(O)(O)Cc1ccc(C(F)(F)F)cc1:

Energy above the relaxed shape: 7.59 eV

atom  x (Å)  y (Å)  z (Å)  Fx (eV/Å)  Fy (eV/Å)  Fz (eV/Å)
O1    0.00   3.35   3.20   3.62       3.47       -7.23
C2    -0.55  3.31   1.64   22.13      -2.90      0.77
C3    -0.07  1.73   1.00   -0.41      2.88       8.74
O4    -0.91  0.97   1.99   -1.17      6.39       -0.59
O5    1.23   1.49   1.46   0.37       -0.37      -2.34
C6    -0.33  1.45   -0.38  3.51       6.63       1.57
C7    -0.15  0.20   -0.72  -2.57      -9.52      -2.24
C8    -1.23  -0.74  -0.86  -0.78      3.37       1.11
C9    -1.15  -2.02  -1.15  6.42       -3.11      -0.50
C10   0.24   -2.54  -1.32  -0.80      2.43       0.29
C11   0.47   -3.95  -1.73  0.83       -0.74      -1.52
F12   1.81   -4.32  -1.29  -3.77      -0.18      -1.03
F13   -0.59  -4.84  -1.34  3.36       1.86       -0.82
F14   0.53   -3.99  -3.17  -0.07      -0.63      3.01
C15   1.34   -1.60  -1.24  -1.38      -4.90      -1.58
C16   1.06   -0.34  -0.86  2.03       1.12       -0.58
H17   -0.65  2.91   3.56   -5.30      -3.91      3.41
H18   0.31   4.09   1.07   -3.14      -1.94      1.71
H19   -1.39  3.44   1.57   -15.98     2.87       -1.05
H20   -0.72  0.16   1.76   1.17       -6.67      -1.19
H21   1.44   1.99   2.23   -0.54      0.47       0.68
H22   0.35   2.12   -0.89  0.32       0.16       -0.39
H23   -1.19  1.88   -0.46  -5.68      1.81       -1.40
H24   -2.23  -0.49  -0.60  -0.70      1.15       0.06
H25   -1.86  -2.75  -1.07  -2.25      -1.24      -0.09
H26   2.30   -1.99  -1.67  -0.65      0.75       1.08
H27   1.84   0.35   -0.79  1.43       0.75       0.12

C[C@@H](F)O[N+](=O)[O-]:

Energy above the relaxed shape: 0.69 eV

atom  x (Å)  y (Å)  z (Å)  Fx (eV/Å)  Fy (eV/Å)  Fz (eV/Å)
C1    -1.50  -0.43  -0.02  -2.71      0.30       1.70
C2    -0.20  0.05   -0.42  3.11       -4.79      -0.91
F3    -0.21  1.11   -1.18  -0.30      1.84       -1.25
O4    0.48   0.30   0.76   1.18       0.60       0.24
N5    2.00   0.47   0.58   -2.17      -2.42      -3.03
O6    2.50   0.77   1.55   1.49       1.50       3.10
O7    2.43   0.10   -0.48  -0.16      0.52       0.04
H8    -1.97  0.36   0.60   0.09       -0.28      -0.39
H9    -2.16  -0.60  -0.85  0.02       -0.03      -0.40
H10   -1.53  -1.32  0.63   0.59       0.26       -0.50
H11   0.37   -0.87  -1.03  -1.15      2.50       1.41

C=C/C=C(/CC)C(=O)C#N:

Energy above the relaxed shape: 1.24 eV

atom  x (Å)  y (Å)  z (Å)  Fx (eV/Å)  Fy (eV/Å)  Fz (eV/Å)
C1    0.47   -2.16  2.65   0.81       -2.11      4.94
C2    -0.01  -1.82  1.49   0.79       2.67       0.63
C3    0.06   -0.44  1.16   -1.58      1.10       -5.26
C4    -0.31  0.08   -0.17  1.99       0.04       6.23
C5    -0.16  1.56   -0.35  -3.21      1.20       1.03
C6    0.94   1.98   -1.23  2.03       -2.40      -2.07
C7    -0.81  -0.77  -1.14  -0.48      1.16       -2.94
O8    -0.75  -1.95  -1.26  -0.06      -2.21      0.25
C9    -1.41  -0.02  -2.32  0.87       -1.34      2.23
N10   -1.99  0.47   -3.16  -1.19      1.19       -2.03
H11   0.41   -3.25  3.05   0.28       1.86       -0.86
H12   0.80   -1.41  3.43   -0.26      -0.89      -1.14
H13   -0.32  -2.53  0.86   -1.23      -2.10      -2.38
H14   0.41   0.28   1.86   0.24       0.28       0.58
H15   -1.19  2.02   -0.70  1.95       -0.96      0.36
H16   -0.06  1.99   0.68   0.16       -0.20      -0.76
H17   1.95   1.62   -0.88  -0.89      0.56       0.13
H18   0.96   3.03   -1.39  0.08       1.03       -0.25
H19   0.90   1.43   -2.25  -0.29      1.13       1.29

C=C(Br)/C=C\N:

Energy above the relaxed shape: 1.27 eV

atom  x (Å)  y (Å)  z (Å)  Fx (eV/Å)  Fy (eV/Å)  Fz (eV/Å)
C1    -1.68  -0.33  -0.32  -0.74      -0.01      -0.21
C2    -1.03  0.55   0.44   -2.45      -0.37      -2.04
Br3   -1.91  2.18   0.89   0.30       -0.19      0.04
C4    0.28   0.36   0.78   -0.21      5.13       9.40
C5    1.35   -0.13  0.32   3.25       -2.44      -3.40
N6    1.32   -0.76  -0.91  0.89       -0.62      -0.75
H7    -2.68  -0.14  -0.69  -0.10      -0.11      0.05
H8    -1.23  -1.29  -0.52  0.03       0.03       -0.05
H9    0.52   0.90   1.93   -0.70      -1.52      -3.13
H10   2.32   -0.14  0.80   -0.28      0.12       0.21
H11   0.52   -0.54  -1.48  0.05       0.02       0.00
H12   2.19   -0.75  -1.41  -0.03      -0.03      -0.13

O=C(CB(O)O)OCc1ccccc1:

Energy above the relaxed shape: 1.57 eV

atom  x (Å)  y (Å)  z (Å)  Fx (eV/Å)  Fy (eV/Å)  Fz (eV/Å)
O1    -0.18  0.33   -2.03  -1.01      -3.29      -2.87
C2    0.23   1.17   -1.34  0.70       5.04       4.72
C3    1.52   1.95   -1.41  0.24       0.33       0.50
B4    2.74   1.02   -1.82  1.47       2.49       1.13
O5    4.03   1.37   -1.56  0.27       0.98       0.65
O6    2.68   -0.06  -2.52  -4.98      -3.24      -1.90
O7    -0.47  1.68   -0.23  0.00       -1.04      -0.66
C8    -1.72  0.97   0.10   1.26       -1.70      -5.61
C9    -1.45  -0.27  0.85   -0.77      -1.71      -1.27
C10   -1.32  -0.21  2.21   0.50       -2.24      -1.97
C11   -1.06  -1.38  2.90   -0.25      -0.27      2.36
C12   -1.05  -2.61  2.31   0.19       1.17       -2.45
C13   -1.21  -2.66  0.87   0.22       -3.23      2.24
C14   -1.44  -1.56  0.14   0.23       2.96       1.70
H15   1.73   2.55   -0.47  -0.47      -0.98      -0.82
H16   1.45   2.73   -2.18  -0.19      -0.30      -0.19
H17   4.08   2.21   -1.09  0.17       -0.23      -0.05
H18   1.63   -0.24  -2.64  3.38       0.08       0.02
H19   -2.16  0.68   -0.99  0.66       0.64       2.67
H20   -2.33  1.68   0.50   -1.42      1.61       1.46
H21   -1.36  0.72   2.63   -0.08      2.35       1.56
H22   -0.94  -1.31  3.99   0.03       -0.08      -0.52
H23   -0.84  -3.49  2.86   0.05       -0.73      0.42
H24   -1.17  -3.70  0.46   -0.09      1.23       -0.05
H25   -1.57  -1.61  -0.91  -0.14      0.17       -1.06

C=C(C)C(=O)C(=O)P(C)C:

Energy above the relaxed shape: 5.62 eV

atom  x (Å)  y (Å)  z (Å)  Fx (eV/Å)  Fy (eV/Å)  Fz (eV/Å)
C1    0.63   -1.73  -1.78  -6.28      8.36       3.84
C2    0.48   -1.85  -0.44  1.64       -2.36      -2.87
C3    1.22   -3.00  0.21   -2.29      -2.17      -4.92
C4    -0.22  -0.97  0.43   -0.18      2.61       -0.13
O5    -0.17  -1.10  1.62   -0.05      -0.37      1.85
C6    -1.09  0.30   -0.10  7.54       -3.37      7.13
O7    -1.69  0.03   -1.00  -7.16      -1.01      -9.72
P8    -1.16  1.55   1.05   0.09       4.65       1.49
C9    -1.44  2.85   -0.29  -17.87     0.82       18.56
C10   0.63   2.01   1.37   0.48       -5.09      -1.52
H11   1.05   -2.34  -2.37  3.33       -4.37      -4.06
H12   0.00   -0.76  -2.24  2.02       -2.92      0.82
H13   1.85   -2.56  0.81   3.29       1.30       3.81
H14   1.74   -3.65  -0.56  -0.30      1.32       0.67
H15   0.52   -3.70  0.57   -0.69      -0.53      1.55
H16   -2.54  2.56   -0.64  2.25       0.92       0.38
H17   -0.91  2.85   -0.91  14.65      0.01       -16.71
H18   -1.54  3.86   0.30   0.30       -1.87      -1.54
H19   1.08   1.18   2.03   -0.50      1.80       -0.60
H20   0.77   2.99   1.62   -0.03      2.56       1.60
H21   1.17   1.96   0.40   -0.23      -0.29      0.37